**Computed proton affinities of CCc1cccc(S(=O)(=O)NCN(C)C)c1 (gas phase, 298.15 K, ±0.03 eV)**

ion formed: atom | proton affinity (eV)
CCc1cccc(S(=O)(=O)NC[NH+](C)C)c1: N | 10.110
CCc1cccc(S(=O)(=[OH+])NCN(C)C)c1: O | 8.839